Geometry, computed (isolated molecules, Å, at the energy minimum):

26
C7H13N3O2S
H 1.244 1.331 1.849
H 0.226 0.176 -4.356
H -1.087 -0.057 -3.175
O 1.006 -1.683 -2.325
C 1.266 0.240 1.775
O 2.336 0.403 -2.554
C -0.787 -0.292 -0.260
N -3.487 0.145 3.490
H -0.175 1.493 -3.225
H -1.239 1.221 1.193
H -0.753 -1.382 -0.311
H 2.614 0.273 0.077
C 1.658 -0.165 0.357
N -2.481 -0.461 1.437
H -1.564 0.049 -0.943
H -0.378 -0.008 3.160
H -0.068 -1.417 2.149
C -1.153 0.129 1.155
H 2.022 -0.108 2.477
H 0.548 1.365 -0.686
H 1.763 -1.251 0.299
C -0.127 0.416 -3.356
C 0.579 0.273 -0.634
C -0.099 -0.324 2.154
S 1.093 -0.252 -2.264
N -2.958 -0.113 2.519

Structure: CS(=O)(=O)[C@@H]1CCC[C@H](N=[N+]=[N-])C1